## Bond dissociation enthalpy by substituent (calculated, gas phase, 298.15 K, from a machine-learned potential, ±0.5 kcal/mol)

substituent: molecule; product; bond dissociation enthalpy (kcal/mol)
formyl: CC(CCC=O)c1ccccc1; [CH2]C(C)c1ccccc1 + [CH2]C=O; 83.9
amino: CC(CCN)c1ccccc1; [CH2]C(C)c1ccccc1 + [CH2]N; 82.8
acetamido: CC(=O)NCCC(C)c1ccccc1; [CH2]NC(C)=O + [CH2]C(C)c1ccccc1; 85.1
trifluoromethyl: CC(CCC(F)(F)F)c1ccccc1; [CH2]C(C)c1ccccc1 + [CH2]C(F)(F)F; 94.0
cyclopropyl: CC(CCC1CC1)c1ccccc1; [CH2]C(C)c1ccccc1 + [CH2]C1CC1; 87.1
fluoro: CC(CCF)c1ccccc1; [CH2]C(C)c1ccccc1 + [CH2]F; 92.8
bromo: CC(CCBr)c1ccccc1; [CH2]C(C)c1ccccc1 + [CH2]Br; 91.3
nitro: CC(CC[N+](=O)[O-])c1ccccc1; [CH2]C(C)c1ccccc1 + [CH2][N+](=O)[O-]; 92.2
dimethylamino: CC(CCN(C)C)c1ccccc1; [CH2]C(C)c1ccccc1 + [CH2]N(C)C; 82.3
ethyl: CCCCC(C)c1ccccc1; [CH2]CC + [CH2]C(C)c1ccccc1; 89.5
isopropyl: CC(C)CCC(C)c1ccccc1; [CH2]C(C)C + [CH2]C(C)c1ccccc1; 89.5
acetyl: CC(=O)CCC(C)c1ccccc1; [CH2]C(C)=O + [CH2]C(C)c1ccccc1; 85.5
carboxy: CC(CCC(=O)O)c1ccccc1; [CH2]C(C)c1ccccc1 + [CH2]C(=O)O; 87.3
ethynyl: C#CCCC(C)c1ccccc1; C#C[CH2] + [CH2]C(C)c1ccccc1; 79.8
aminomethyl: CC(CCCN)c1ccccc1; [CH2]C(C)c1ccccc1 + [CH2]CN; 89.7
methylsulfonyl: CC(CCS(C)(=O)=O)c1ccccc1; [CH2]C(C)c1ccccc1 + [CH2]S(C)(=O)=O; 94.3
H: CCC(C)c1ccccc1; [CH3] + [CH2]C(C)c1ccccc1; 90.0
methoxycarbonyl: COC(=O)CCC(C)c1ccccc1; [CH2]C(=O)OC + [CH2]C(C)c1ccccc1; 87.3
methylthio: CSCCC(C)c1ccccc1; [CH2]SC + [CH2]C(C)c1ccccc1; 82.8
hydroxy: CC(CCO)c1ccccc1; [CH2]C(C)c1ccccc1 + [CH2]O; 87.3